**Acidities (calculated, isolated molecules, 298.15 K, machine-learned potential, ±0.03 eV)**

**Nc1ccc(CC(=O)Cc2ccncc2)cc1**

ion formed	atom	deprotonation enthalpy (eV)
Nc1ccc(CC(=O)[CH-]c2ccncc2)cc1	C	14.805
Nc1ccc([CH-]C(=O)Cc2ccncc2)cc1	C	15.040
[NH-]c1ccc(CC(=O)Cc2ccncc2)cc1	N	15.474

**CC(C)c1c[nH]c2cc(Br)ccc12**

ion formed	atom	deprotonation enthalpy (eV)
CC(C)c1c[n-]c2cc(Br)ccc12	N	14.891